# Tautomeric equilibria (calculated, gas phase, 298.15 K, ±1.5 kJ/mol)

tautomer A,tautomer B,ΔH (A to B) (kJ/mol),ΔG (A to B) (kJ/mol)
CC1CC(=O)N(N)C1,CC1C=C(O)N(N)C1,101.5,104.9